# Conformers, computed (isolated molecules, atoms numbered as in the SMILES, hydrogens last, machine-learned potential, ±0.004 eV)

## O=S(=O)(NCOC1CCCCC1)c1ccco1

conformer  shape                                                                                                             energy above the lowest (eV)
1          O1-S2-N4-C5 -174°; S2-N4-C5-O6 121°; N4-C5-O6-C7 -68°; C5-O6-C7-C8 165°; O1-S2-C13-C14 130°; O6 on C7 equatorial  0.000
2          O1-S2-N4-C5 178°; S2-N4-C5-O6 -74°; N4-C5-O6-C7 -96°; C5-O6-C7-C8 -175°; O1-S2-C13-C14 131°; O6 on C7 equatorial  0.011
3          O1-S2-N4-C5 50°; S2-N4-C5-O6 84°; N4-C5-O6-C7 -152°; C5-O6-C7-C8 -66°; O1-S2-C13-C14 147°; O6 on C7 equatorial    0.031
4          O1-S2-N4-C5 -177°; S2-N4-C5-O6 85°; N4-C5-O6-C7 178°; C5-O6-C7-C8 76°; O1-S2-C13-C14 16°; O6 on C7 equatorial     0.043
5          O1-S2-N4-C5 176°; S2-N4-C5-O6 169°; N4-C5-O6-C7 -179°; C5-O6-C7-C8 79°; O1-S2-C13-C14 4°; O6 on C7 equatorial     0.221

## N#CC[C@@H](O)CN

conformer  shape                                                                                                      energy above the lowest (eV)
1          C2-C3-C4-O5 177°; C3-C4-O5-H11 160°; C3-C4-C6-N7 -173°; C4-C6-N7-H14 161°; hydrogen bond O5-H···N7 2.16 Å  0.000
2          C2-C3-C4-O5 178°; C3-C4-O5-H11 86°; C3-C4-C6-N7 -68°; C4-C6-N7-H14 91°; hydrogen bond O5-H···N7 2.17 Å     0.015
3          C2-C3-C4-O5 -72°; C3-C4-O5-H11 100°; C3-C4-C6-N7 -86°; C4-C6-N7-H14 -154°; hydrogen bond O5-H···N7 2.00 Å  0.023
4          C2-C3-C4-O5 -67°; C3-C4-O5-H11 160°; C3-C4-C6-N7 -174°; C4-C6-N7-H14 159°; hydrogen bond O5-H···N7 2.16 Å  0.032
5          C2-C3-C4-O5 66°; C3-C4-O5-H11 161°; C3-C4-C6-N7 -173°; C4-C6-N7-H14 -80°; hydrogen bond O5-H···N7 2.18 Å   0.070

## CC#CCC(=N)OCCC

conformer  shape                                                                    energy above the lowest (eV)
1          C3-C4-C5-N6 -1°; C4-C5-O7-C8 -180°; C5-O7-C8-C9 178°; O7-C8-C9-C10 -64°  0.000
2          C3-C4-C5-N6 0°; C4-C5-O7-C8 180°; C5-O7-C8-C9 179°; O7-C8-C9-C10 178°    0.005
3          C3-C4-C5-N6 1°; C4-C5-O7-C8 -179°; C5-O7-C8-C9 83°; O7-C8-C9-C10 180°    0.016
4          C3-C4-C5-N6 1°; C4-C5-O7-C8 -179°; C5-O7-C8-C9 83°; O7-C8-C9-C10 61°     0.019

## CC(=O)Nc1ccc2c(Cl)c[nH]c2c1

conformer  shape                                energy above the lowest (eV)
1          C1-C2-N4-C5 -178°; C2-N4-C5-C6 178°  0.000
2          C1-C2-N4-C5 177°; C2-N4-C5-C6 2°     0.094
3          C1-C2-N4-C5 -3°; C2-N4-C5-C6 -126°   0.143
4          C1-C2-N4-C5 0°; C2-N4-C5-C6 1°       0.235

## CO[C@@](O)(CC(C)(C)C)C(C)(C)C

conformer  shape                                                                                         energy above the lowest (eV)
1          C1-O2-C3-O4 -58°; O2-C3-O4-H17 -59°; O2-C3-C5-C6 -118°; C3-C5-C6-C7 179°; O2-C3-C10-C11 -60°  0.000
2          C1-O2-C3-O4 14°; O2-C3-O4-H17 80°; O2-C3-C5-C6 -50°; C3-C5-C6-C7 75°; O2-C3-C10-C11 -178°     0.063
3          C1-O2-C3-O4 28°; O2-C3-O4-H17 68°; O2-C3-C5-C6 -78°; C3-C5-C6-C7 46°; O2-C3-C10-C11 -63°      0.092
4          C1-O2-C3-O4 1°; O2-C3-O4-H17 -78°; O2-C3-C5-C6 -58°; C3-C5-C6-C7 -174°; O2-C3-C10-C11 -177°   0.098

## C#C/C=C\C(=O)CSC

conformer  shape                                                  energy above the lowest (eV)
1          C3-C4-C5-O6 -179°; C4-C5-C7-S8 -80°; C5-C7-S8-C9 -71°  0.000
2          C3-C4-C5-O6 -5°; C4-C5-C7-S8 73°; C5-C7-S8-C9 64°      0.043
3          C3-C4-C5-O6 8°; C4-C5-C7-S8 -72°; C5-C7-S8-C9 -64°     0.044
4          C3-C4-C5-O6 179°; C4-C5-C7-S8 -175°; C5-C7-S8-C9 -67°  0.094